Computed reaction enthalpies from bond strengths (gas phase, 298.15 K, bond dissociation enthalpies in kJ/mol, ±1.9 kJ/mol):

ClC=CCCl + chlorine, ClCl -> ClC=CCl + dichloromethane, ClCCl
Broken: C-C in ClC=CCCl 417, Cl-Cl in chlorine, ClCl 242
Formed: C-Cl in ClC=CCl 395, C-Cl in dichloromethane, ClCCl 330
ΔH = 659 - 725 = -66 kJ/mol

ClC=Cc1cccs1 + ammonia, N -> NC=Cc1cccs1 + hydrogen chloride, Cl
Broken: C-Cl in ClC=Cc1cccs1 400, N-H in ammonia, N 449
Formed: C-N in NC=Cc1cccs1 433, Cl-H in hydrogen chloride, Cl 431
ΔH = 849 - 864 = -15 kJ/mol